Reaction enthalpies from bond strengths (computed, gas phase, 298.15 K, bond dissociation enthalpies in kJ/mol, ±1.9 kJ/mol)

N#CCOCBr + ClCl → Cl + N#CCOC(Cl)Br; broken H-C in N#CCOCBr 411.8, Cl-Cl in ClCl 242.0; formed H-Cl in Cl 431.1, C-Cl in N#CCOC(Cl)Br 330.5; ΔH 653.8 - 761.6 = -107.8 kJ/mol